Isomers (calculated, isolated molecules, 298.15 K)

**C13H19BN4O4S2 (±0.3 kcal/mol)**

| isomer | relative enthalpy (kcal/mol) |
| --- | --- |
| CS[C@H]([C@H](C)NS(=O)(=O)c1ccc2ccnnc2c1)N(C)B(O)O | 6.0 |
| CS[C@H]([C@@H](C)NS(=O)(=O)c1ccc2ccnnc2c1)N(C)B(O)O | 0.0 |

**C9H10O3 (±0.2 kcal/mol)**

| isomer | relative enthalpy (kcal/mol) |
| --- | --- |
| C[C@H](O)/C=C\C(=O)c1ccco1 | 0.0 |
| C[C@H](O)/C=C/C(=O)c1ccco1 | 0.0 |

**C7H12BrNO (±0.2 kcal/mol)**

| isomer | relative enthalpy (kcal/mol) |
| --- | --- |
| CN(C)C/C=C\C(=O)CBr | 1.4 |
| CN(C)C/C=C/C(=O)CBr | 0.0 |

**C13H14O2 (±0.7 kcal/mol)**

| isomer | relative enthalpy (kcal/mol) |
| --- | --- |
| O=C(CC(=O)C1CCC1)c1ccccc1 | 4.7 |
| O=C(O)c1cccc(/C=C/CC2CC2)c1 | 0.0 |